Acidities of Cc1csc(O)n1, calculated (gas phase, 298.15 K, machine-learned potential, ±1.8 kJ/mol):

ion formed,atom,deprotonation enthalpy (kJ/mol)
Cc1csc([O-])n1,O,1395.5